Reaction thermochemistry, computed (isolated molecules, 298.15 K, machine-learned potential, ±0.03 eV)

reaction: reaction enthalpy (eV); ΔG (eV)
C=NOC(=O)COc1ccc([N+](=O)[O-])cc1 + O -> C=NOC(=O)COc1ccccc1 + O[N+](=O)[O-]: 1.346; 1.279
C=NOC=O + CCP(C)C -> C=NOC(=O)CP(C)C + C: -0.422; -0.326
C=NOC=O + CCS -> C=NOC(=O)CS + C: -0.231; -0.146
C=NOC(C)=O + CS(C)=O -> C=NOC(=O)CS(C)=O + C: 0.008; 0.095
C=NOC=O + CC[N+](=O)[O-] -> C=NOC(=O)C[N+](=O)[O-] + C: -0.038; 0.071
C=NOC(=O)C(Cl)[Si](C)(C)C + Cl -> C=NOC(=O)C[Si](C)(C)C + ClCl: 1.028; 1.002